## Bond strengths of CC(C(=O)CCO)(C(=NO)c1cccnc1B(O)O)c1nccs1, computed (isolated molecules, 298.15 K, ±3 kJ/mol)

{"bond": "C-C", "radicals_formed": "methyl radical, [CH3] + O=C(CCO)[C](C(=NO)c1cccnc1B(O)O)c1nccs1", "bond_dissociation_enthalpy_kj_per_mol": 289}
{"bond": "C-C", "radicals_formed": "C[C](C(=NO)c1cccnc1B(O)O)c1nccs1 + O=[C]CCO", "bond_dissociation_enthalpy_kj_per_mol": 253}
{"bond": "C-C", "radicals_formed": "CC([C]=O)(C(=NO)c1cccnc1B(O)O)c1nccs1 + [CH2]CO", "bond_dissociation_enthalpy_kj_per_mol": 372}
{"bond": "C-C", "radicals_formed": "[CH2]C(=O)C(C)(C(=NO)c1cccnc1B(O)O)c1nccs1 + [CH2]O", "bond_dissociation_enthalpy_kj_per_mol": 352}
{"bond": "C-O", "radicals_formed": "[CH2]CC(=O)C(C)(C(=NO)c1cccnc1B(O)O)c1nccs1 + hydroxyl radical, [OH]", "bond_dissociation_enthalpy_kj_per_mol": 401}
{"bond": "C-C", "radicals_formed": "C[C](C(=O)CCO)c1nccs1 + ON=[C]c1cccnc1B(O)O", "bond_dissociation_enthalpy_kj_per_mol": 309}
{"bond": "N-O", "radicals_formed": "CC(C(=[N])c1cccnc1B(O)O)(C(=O)CCO)c1nccs1 + hydroxyl radical, [OH]", "bond_dissociation_enthalpy_kj_per_mol": 266}
{"bond": "C-C", "radicals_formed": "CC([C]=NO)(C(=O)CCO)c1nccs1 + OB(O)c1[c]cccn1", "bond_dissociation_enthalpy_kj_per_mol": 447}
{"bond": "C-B", "radicals_formed": "CC(C(=O)CCO)(C(=NO)c1[c]nccc1)c1nccs1 + O[B]O", "bond_dissociation_enthalpy_kj_per_mol": 481}
{"bond": "B-O", "radicals_formed": "CC(C(=O)CCO)(C(=NO)c1cccnc1[B]O)c1nccs1 + hydroxyl radical, [OH]", "bond_dissociation_enthalpy_kj_per_mol": 637}
{"bond": "C-C", "radicals_formed": "C[C](C(=O)CCO)C(=NO)c1cccnc1B(O)O + [c]1nccs1", "bond_dissociation_enthalpy_kj_per_mol": 403}
{"bond": "C-H", "radicals_formed": "[CH2]C(C(=O)CCO)(C(=NO)c1cccnc1B(O)O)c1nccs1 + hydrogen atom, [H]", "bond_dissociation_enthalpy_kj_per_mol": 428}
{"bond": "C-H", "radicals_formed": "CC(C(=O)[CH]CO)(C(=NO)c1cccnc1B(O)O)c1nccs1 + hydrogen atom, [H]", "bond_dissociation_enthalpy_kj_per_mol": 392}
{"bond": "C-H", "radicals_formed": "CC(C(=O)C[CH]O)(C(=NO)c1cccnc1B(O)O)c1nccs1 + hydrogen atom, [H]", "bond_dissociation_enthalpy_kj_per_mol": 401}
{"bond": "O-H", "radicals_formed": "CC(C(=O)CC[O])(C(=NO)c1cccnc1B(O)O)c1nccs1 + hydrogen atom, [H]", "bond_dissociation_enthalpy_kj_per_mol": 450}
{"bond": "O-H", "radicals_formed": "CC(C(=O)CCO)(C(=N[O])c1cccnc1B(O)O)c1nccs1 + hydrogen atom, [H]", "bond_dissociation_enthalpy_kj_per_mol": 359}
{"bond": "C-H", "radicals_formed": "CC(C(=O)CCO)(C(=NO)c1[c]ccnc1B(O)O)c1nccs1 + hydrogen atom, [H]", "bond_dissociation_enthalpy_kj_per_mol": 469}
{"bond": "C-H", "radicals_formed": "CC(C(=O)CCO)(C(=NO)c1c[c]cnc1B(O)O)c1nccs1 + hydrogen atom, [H]", "bond_dissociation_enthalpy_kj_per_mol": 474}
{"bond": "C-H", "radicals_formed": "CC(C(=O)CCO)(C(=NO)c1cc[c]nc1B(O)O)c1nccs1 + hydrogen atom, [H]", "bond_dissociation_enthalpy_kj_per_mol": 449}
{"bond": "O-H", "radicals_formed": "CC(C(=O)CCO)(C(=NO)c1cccnc1B([O])O)c1nccs1 + hydrogen atom, [H]", "bond_dissociation_enthalpy_kj_per_mol": 490}
{"bond": "C-H", "radicals_formed": "CC(C(=O)CCO)(C(=NO)c1cccnc1B(O)O)c1n[c]cs1 + hydrogen atom, [H]", "bond_dissociation_enthalpy_kj_per_mol": 480}
{"bond": "C-H", "radicals_formed": "CC(C(=O)CCO)(C(=NO)c1cccnc1B(O)O)c1nc[c]s1 + hydrogen atom, [H]", "bond_dissociation_enthalpy_kj_per_mol": 496}